## Computed geometry and vibrations (isolated molecules, Å, at the energy minimum)

### N#C[C@H]1C[C@@H]1Br, C4H4BrN

Harmonic vibrations (cm^-1): 121, 166, 247, 321, 474, 526, 651, 801, 909, 921, 968, 1055, 1087, 1105, 1142, 1228, 1268, 1393, 1484, 2294, 3159, 3204, 3218, 3259
Zero-point energy: 44.3 kcal/mol
Entropy at 298.15 K (vibrations below 60 cm^-1 counted as 60): 335.6 J/(mol K)
Rotational constants (GHz): 8.190, 1.011, 0.943

10
N#C[C@H]1C[C@@H]1Br C4H4BrN
N 1.40 1.23 2.18
C 1.09 0.68 1.21
C 0.67 0.01 0.00
C -0.52 -0.92 0.06
C -0.65 0.40 -0.60
Br -0.77 0.50 -2.50
H 1.47 -0.25 -0.68
H -1.01 -1.05 1.02
H -0.47 -1.79 -0.57
H -1.21 1.18 -0.12

### ClN1CCC(Br)CC1, C5H9BrClN

Harmonic vibrations (cm^-1): 79, 176, 214, 246, 248, 309, 389, 423, 466, 478, 698, 754, 824, 868, 922, 944, 1008, 1039, 1045, 1122, 1127, 1160, 1198, 1228, 1274, 1298, 1308, 1329, 1365, 1379, 1393, 1401, 1480, 1495, 1502, 1517, 2977, 2978, 3061, 3061, 3086, 3113, 3115, 3116, 3121
Zero-point energy: 87.7 kcal/mol
Entropy at 298.15 K (vibrations below 60 cm^-1 counted as 60): 378.8 J/(mol K)
Rotational constants (GHz): 4.546, 0.434, 0.405

17
ClN1CCC(Br)CC1 C5H9BrClN
Cl 0.17 -3.04 -0.73
N 0.39 -1.45 -0.04
C 0.78 -0.54 -1.12
C 1.02 0.84 -0.53
C -0.24 1.32 0.16
Br 0.07 3.07 0.98
C -0.70 0.33 1.20
C -0.88 -1.04 0.55
H 1.69 -0.93 -1.58
H -0.00 -0.50 -1.90
H 1.32 1.53 -1.32
H 1.83 0.79 0.19
H -1.03 1.51 -0.57
H 0.05 0.25 1.99
H -1.64 0.65 1.65
H -1.17 -1.78 1.29
H -1.67 -1.00 -0.22

### O[C@H]1[C@@H]2CS[C@H]2C[C@H]1C#C[C@H]1CCCS1, C12H16OS2

Harmonic vibrations (cm^-1): 17, 20, 42, 60, 107, 132, 171, 219, 248, 262, 292, 306, 361, 388, 427, 468, 478, 485, 504, 537, 561, 592, 654, 682, 696, 725, 733, 768, 848, 873, 886, 907, 926, 938, 956, 973, 988, 1042, 1044, 1059, 1088, 1117, 1127, 1140, 1142, 1160, 1175, 1190, 1197, 1203, 1206, 1231, 1269, 1275, 1287, 1299, 1309, 1317, 1324, 1343, 1348, 1373, 1375, 1418, 1442, 1486, 1488, 1489, 1505, 1507, 2296, 3012, 3028, 3052, 3054, 3069, 3069, 3075, 3077, 3084, 3093, 3105, 3114, 3132, 3133, 3159, 3745
Zero-point energy: 162.3 kcal/mol
Entropy at 298.15 K (vibrations below 60 cm^-1 counted as 60): 509.1 J/(mol K)
Rotational constants (GHz): 0.871, 0.242, 0.235

31
O[C@H]1[C@@H]2CS[C@H]2C[C@H]1C#C[C@H]1CCCS1 C12H16OS2
O -1.09 0.11 -2.29
C -2.00 -0.16 -1.26
C -1.87 -1.47 -0.52
C -2.34 -2.91 -0.77
S -2.68 -3.05 1.05
C -2.78 -1.25 0.66
C -2.24 0.01 1.29
C -1.91 0.84 -0.01
C -0.57 1.41 0.05
C 0.58 1.77 0.02
C 1.99 2.16 -0.06
C 2.80 1.67 1.14
C 3.08 0.19 0.89
C 3.66 0.10 -0.52
S 2.77 1.35 -1.52
H -0.24 0.36 -1.90
H -2.99 -0.06 -1.70
H -0.85 -1.53 -0.13
H -3.27 -2.98 -1.33
H -1.60 -3.61 -1.15
H -3.80 -1.08 0.31
H -1.32 -0.19 1.84
H -2.93 0.54 1.94
H -2.64 1.64 -0.14
H 2.08 3.23 -0.20
H 3.74 2.22 1.18
H 2.25 1.84 2.07
H 2.15 -0.37 0.94
H 3.77 -0.23 1.62
H 4.72 0.35 -0.52
H 3.52 -0.87 -0.97